# Reaction enthalpies from bond strengths (computed, isolated molecules, 298.15 K, bond dissociation enthalpies in kcal/mol, ±0.5 kcal/mol)

C=CCC=CS(C)(=O)=O + Cl (hydrogen chloride) -> C=CCl (vinyl chloride) + CC=CS(C)(=O)=O
Broken: C-C in C=CCC=CS(C)(=O)=O 86.5, Cl-H in Cl (hydrogen chloride) 103.0
Formed: C-Cl in C=CCl (vinyl chloride) 94.6, C-H in CC=CS(C)(=O)=O 88.1
ΔH = 189.5 - 182.7 = 6.8 kcal/mol

CCNc1cccc(CN)c1 + C (methane) -> CCN (ethylamine) + CCNc1ccccc1
Broken: C-C in CCNc1cccc(CN)c1 94.9, C-H in C (methane) 104.7
Formed: C-C in CCN (ethylamine) 82.5, C-H in CCNc1ccccc1 112.2
ΔH = 199.6 - 194.7 = 4.9 kcal/mol

CSC1CC(C=O)CCC1=O + [H][H] (hydrogen) -> C (methane) + O=CC1CCC(=O)C(S)C1
Broken: C-S in CSC1CC(C=O)CCC1=O 75.5, H-H in [H][H] (hydrogen) 104.1
Formed: C-H in C (methane) 104.7, S-H in O=CC1CCC(=O)C(S)C1 87.9
ΔH = 179.6 - 192.6 = -13.0 kcal/mol

NC1CC(Cc2ccccc2)CCC1C(=O)O + C (methane) -> CC(=O)O (acetic acid) + NC1CCCC(Cc2ccccc2)C1
Broken: C-C in NC1CC(Cc2ccccc2)CCC1C(=O)O 94.4, C-H in C (methane) 104.7
Formed: C-C in CC(=O)O (acetic acid) 93.8, C-H in NC1CCCC(Cc2ccccc2)C1 100.0
ΔH = 199.1 - 193.8 = 5.3 kcal/mol